Ladder cut from copper, Cu28, calculated:

Root-mean-square spreads of the atoms along three axes (Å): as cut 4.4 × 3.4 × 0.6, relaxed 2.3 × 1.8 × 1.5

Energy released: 20.9 eV, error not measured

As cut (Å):
Cu -5.39 -0.03 -1.79
Cu -5.39 0.00 1.79
Cu -5.35 0.02 5.40
Cu -5.36 -0.03 8.99
Cu -5.40 -0.03 12.56
Cu -5.41 1.81 -0.05
Cu -5.39 1.79 3.58
Cu -5.41 1.81 7.19
Cu -5.39 1.82 10.79
Cu -3.60 -0.02 0.00
Cu -3.54 -0.01 3.58
Cu -3.60 -0.06 7.22
Cu -3.56 0.01 10.75
Cu -1.81 0.02 1.75
Cu -1.81 0.04 5.38
Cu -1.81 0.02 9.03
Cu 0.01 0.04 -0.05
Cu 0.00 0.00 7.18
Cu -0.00 0.01 10.78
Cu 1.79 0.01 -1.78
Cu 1.82 -0.02 1.76
Cu 1.83 -0.02 5.37
Cu 1.78 0.01 9.00
Cu 1.76 0.01 12.55
Cu 3.60 -0.01 -0.01
Cu 3.58 -0.00 3.58
Cu 3.61 -0.01 7.19
Cu 3.59 -0.01 10.78

Relaxed (Å):
Cu -3.00 -0.88 1.50
Cu -3.34 -1.58 3.98
Cu -4.14 0.41 5.43
Cu -4.41 -0.01 7.86
Cu -3.26 1.21 9.53
Cu -3.08 0.78 3.23
Cu -4.32 2.66 4.30
Cu -4.20 2.33 6.88
Cu -2.27 0.96 7.39
Cu -1.15 -1.04 3.01
Cu -2.27 2.29 5.32
Cu -3.10 -1.61 6.56
Cu -2.29 -0.99 8.91
Cu -2.10 2.97 3.01
Cu -1.82 -0.12 5.15
Cu -0.68 -0.82 7.14
Cu -1.42 1.00 1.47
Cu -1.20 -2.48 5.20
Cu -1.38 -3.00 7.71
Cu 0.13 2.88 2.08
Cu -0.38 1.19 3.65
Cu 0.56 -0.74 4.86
Cu 0.86 -2.54 6.70
Cu 0.33 -1.73 9.00
Cu -0.10 3.31 4.58
Cu 1.74 1.45 4.86
Cu -0.18 1.43 6.21
Cu 1.60 -0.16 6.99

Skateboard cut from lithium fluoride, Li26F26:

Root-mean-square spreads of the atoms along three axes (Å): as cut 4.7 × 3.3 × 0.9, relaxed 3.0 × 2.3 × 1.4

Energy released: 31.2 eV, ±2%

As cut (Å):
F (-7.83, -1.98, -0.02); Li (-7.84, 0.03, -0.00); F (-7.83, 1.93, 0.02); F (-5.89, -5.92, -1.97); Li (-5.88, -3.91, -1.99); F (-5.84, -3.92, -0.03); F (-5.93, -1.99, -1.93); Li (-5.88, -1.95, 0.01); F (-5.89, 0.02, 0.02); F (-5.89, 1.97, -1.99); Li (-5.87, 1.93, -0.03); Li (-5.87, 3.92, -1.94); F (-5.89, 3.90, -0.01); F (-5.87, 5.87, -1.95); Li (-5.86, 5.89, 0.03); F (-3.93, -3.90, -1.97); Li (-3.92, -3.93, 0.01); Li (-3.92, -1.98, -1.96); F (-3.93, -2.00, -0.01); Li (-3.90, -0.02, 0.00); F (-3.93, 1.98, -0.02); F (-3.93, 3.93, -1.95); Li (-3.91, 3.91, -0.01); Li (-3.94, 5.84, -1.96); F (-3.93, 5.89, -0.01); Li (-1.96, -1.92, 0.01); F (-1.93, -0.03, 0.02); Li (-1.97, 2.00, -0.01); F (0.02, -1.96, 0.00); Li (0.01, -0.00, -0.02); F (-0.03, 2.01, 0.03); Li (2.00, -1.96, 0.01); F (1.97, 0.03, -0.02); Li (1.96, 1.95, 0.01); F (3.89, -3.93, -1.98); Li (3.94, -3.92, -0.02); Li (3.93, -1.97, -1.95); F (3.93, -1.95, 0.01); Li (3.91, -0.02, -0.01); Li (3.93, 1.97, -1.96); F (3.93, 1.90, -0.01); F (3.91, 3.89, -1.96); Li (3.87, 3.93, 0.02); Li (3.91, 5.85, -2.00); F (3.90, 5.90, -0.03); Li (5.85, -3.96, -1.96); F (5.81, -1.95, -1.97); Li (5.88, -1.97, 0.01); F (5.87, 0.01, 0.02); Li (5.90, 1.96, -0.01); Li (5.87, 3.94, -1.96); F (5.87, 5.86, -1.94)

Relaxed (Å):
F (-5.79, -0.77, 1.10); Li (-5.65, -0.24, -0.57); F (-2.79, 3.46, -1.47); F (-5.01, -1.70, -1.33); Li (-3.85, -2.21, -2.51); F (-3.69, -3.74, 0.65); F (-2.31, -1.21, -2.31); Li (-4.74, -2.25, 0.49); F (-4.26, 0.94, -0.39); F (0.03, 2.57, -1.35); Li (-3.98, 2.71, -0.42); Li (-1.19, 3.77, -2.13); F (-3.58, 3.60, 1.08); F (-0.73, 5.14, -0.68); Li (-2.17, 4.22, 0.10); F (-3.08, -3.82, -2.49); Li (-2.92, -4.35, -0.80); Li (-1.54, -2.92, -2.31); F (-1.24, -3.54, -0.51); Li (-4.33, 0.24, 1.43); F (-2.98, 0.96, 2.48); F (2.17, 3.69, 0.06); Li (-2.48, 2.60, 2.04); Li (0.36, 3.89, 0.08); F (-0.94, 2.99, 1.10); Li (-2.11, -2.77, 0.99); F (-3.18, -1.19, 0.89); Li (-2.80, -0.30, -0.71); F (-0.89, -1.78, 2.03); Li (-2.14, -0.58, 2.28); F (-0.97, -0.05, -0.34); Li (0.21, -0.88, 0.94); F (1.28, 0.76, 0.89); Li (-0.29, 1.54, 0.13); F (0.20, -2.39, -2.48); Li (0.47, -3.04, -0.79); Li (-0.50, -0.59, -2.06); F (1.44, -1.86, 0.04); Li (2.42, -0.42, -0.03); Li (1.11, 1.95, -2.58); F (1.09, 0.19, -2.73); F (2.35, 3.13, -3.02); Li (2.64, 4.26, -1.56); Li (0.14, 5.87, -2.05); F (1.90, 5.71, -2.29); Li (1.66, -1.54, -3.13); F (3.35, -1.32, -3.06); Li (3.24, 0.30, -2.52); F (3.32, 0.89, -0.84); Li (2.51, 1.99, 0.32); Li (1.45, 4.57, -3.64); F (-0.30, 4.70, -3.40)

Spider cut from potassium bromide, K24Br24:

Root-mean-square spreads of the atoms along three axes (Å): as cut 6.3 × 4.3 × 2.9, relaxed 4.4 × 3.4 × 2.2

Energy released: 21.5 eV, ±2%